**Calculated conformers of C#CN[C@H](CO)[C@]1(OC)CSC[C@@H](Cl)C1 (isolated molecules, atoms numbered as in the SMILES, hydrogens last, ±0.4 kJ/mol)**

conformer	shape	relative energy (kJ/mol)
1	C2-N3-C4-C5 -72°; N3-C4-C5-O6 -51°; C4-C5-O6-H21 47°; N3-C4-C7-O8 -46°; C4-C7-O8-C9 -61°; C4 on C7 axial; O8 on C7 equatorial; Cl14 on C13 equatorial; hydrogen bond N3-H···O8 2.11 Å; hydrogen bond O6-H···N3 2.27 Å	0.00
2	C2-N3-C4-C5 -70°; N3-C4-C5-O6 161°; C4-C5-O6-H21 80°; N3-C4-C7-O8 -51°; C4-C7-O8-C9 -58°; C4 on C7 axial; O8 on C7 equatorial; Cl14 on C13 equatorial; hydrogen bond N3-H···O8 2.15 Å	5.39
3	C2-N3-C4-C5 -69°; N3-C4-C5-O6 -52°; C4-C5-O6-H21 48°; N3-C4-C7-O8 -49°; C4-C7-O8-C9 -72°; C4 on C7 equatorial; O8 on C7 axial; Cl14 on C13 axial; hydrogen bond N3-H···O8 2.16 Å	8.26
4	C2-N3-C4-C5 -93°; N3-C4-C5-O6 -175°; C4-C5-O6-H21 71°; N3-C4-C7-O8 96°; C4-C7-O8-C9 -77°; C4 on C7 axial; O8 on C7 equatorial; Cl14 on C13 equatorial; hydrogen bond O6-H···O8 2.21 Å	10.72
5	C2-N3-C4-C5 -73°; N3-C4-C5-O6 178°; C4-C5-O6-H21 -163°; N3-C4-C7-O8 -42°; C4-C7-O8-C9 -72°; C4 on C7 equatorial; O8 on C7 axial; Cl14 on C13 axial; hydrogen bond N3-H···O8 2.07 Å	15.05